**Conformers (calculated, isolated molecules, atoms numbered as in the SMILES, hydrogens last, from a machine-learned potential, ±0.1 kcal/mol)**

O=C(Oc1ncccn1)[C@H]1NCC[C@H]2CCS[C@@H]3[C@@H](F)CCC[C@]213

{"conformer": "1", "shape": "O1-C2-O3-C4 -5°; C2-O3-C4-N5 -79°; O1-C2-C10-N11 -40°", "relative_energy_kcal_per_mol": 0.00}
{"conformer": "2", "shape": "O1-C2-O3-C4 2°; C2-O3-C4-N5 -95°; O1-C2-C10-N11 148°", "relative_energy_kcal_per_mol": 1.35}
{"conformer": "3", "shape": "O1-C2-O3-C4 0°; C2-O3-C4-N5 -97°; O1-C2-C10-N11 -26°", "relative_energy_kcal_per_mol": 1.66}
{"conformer": "4", "shape": "O1-C2-O3-C4 -3°; C2-O3-C4-N5 -90°; O1-C2-C10-N11 136°", "relative_energy_kcal_per_mol": 2.02}

O=C(Oc1nccnc1C(F)F)O[C@]1(NO)CCC[C@H]2OCC[C@@H]21

{"conformer": "1", "shape": "O1-C2-O3-C4 2°; C2-O3-C4-N5 -90°; N8-C9-C10-F11 -114°; O1-C2-O13-C14 1°; C2-O13-C14-N15 -34°; O13 on C14 axial; N15 on C14 equatorial; O21 on C20 equatorial; C23 on C24 equatorial; hydrogen bond N15-H···O1 2.18 Å", "relative_energy_kcal_per_mol": 0.00}
{"conformer": "2", "shape": "O1-C2-O3-C4 1°; C2-O3-C4-N5 -85°; N8-C9-C10-F11 128°; O1-C2-O13-C14 -4°; C2-O13-C14-N15 59°; hydrogen bond N15-H···O1 2.18 Å", "relative_energy_kcal_per_mol": 1.53}
{"conformer": "3", "shape": "O1-C2-O3-C4 177°; C2-O3-C4-N5 -81°; N8-C9-C10-F11 -117°; O1-C2-O13-C14 9°; C2-O13-C14-N15 65°; O13 on C14 axial; N15 on C14 equatorial; O21 on C20 equatorial; C23 on C24 equatorial", "relative_energy_kcal_per_mol": 1.68}
{"conformer": "4", "shape": "O1-C2-O3-C4 1°; C2-O3-C4-N5 -84°; N8-C9-C10-F11 -114°; O1-C2-O13-C14 7°; C2-O13-C14-N15 65°; O13 on C14 axial; N15 on C14 equatorial; O21 on C20 equatorial; C23 on C24 equatorial", "relative_energy_kcal_per_mol": 1.94}
{"conformer": "5", "shape": "O1-C2-O3-C4 -139°; C2-O3-C4-N5 34°; N8-C9-C10-F11 17°; O1-C2-O13-C14 17°; C2-O13-C14-N15 54°; hydrogen bond O16-H···N5 2.07 Å", "relative_energy_kcal_per_mol": 3.46}

O=C(Oc1nccnc1C(F)F)O[C@]1(NO)CCC[C@@H]2OCC[C@H]21

{"conformer": "1", "shape": "O1-C2-O3-C4 127°; C2-O3-C4-N5 -25°; N8-C9-C10-F11 122°; O1-C2-O13-C14 -16°; C2-O13-C14-N15 -44°; O13 on C14 equatorial; N15 on C14 axial; O21 on C20 equatorial; C23 on C24 equatorial; hydrogen bond N15-H···O1 2.24 Å; hydrogen bond O16-H···N5 2.05 Å", "relative_energy_kcal_per_mol": 0.00}
{"conformer": "2", "shape": "O1-C2-O3-C4 5°; C2-O3-C4-N5 80°; N8-C9-C10-F11 -128°; O1-C2-O13-C14 3°; C2-O13-C14-N15 52°; O13 on C14 equatorial; N15 on C14 axial; O21 on C20 equatorial; C23 on C24 equatorial; hydrogen bond N15-H···O1 2.18 Å", "relative_energy_kcal_per_mol": 0.50}
{"conformer": "3", "shape": "O1-C2-O3-C4 -141°; C2-O3-C4-N5 40°; N8-C9-C10-F11 -121°; O1-C2-O13-C14 14°; C2-O13-C14-N15 -51°; O13 on C14 equatorial; N15 on C14 axial; O21 on C20 equatorial; C23 on C24 equatorial; hydrogen bond N15-H···O1 2.10 Å", "relative_energy_kcal_per_mol": 1.05}
{"conformer": "4", "shape": "O1-C2-O3-C4 2°; C2-O3-C4-N5 96°; N8-C9-C10-F11 -23°; O1-C2-O13-C14 24°; C2-O13-C14-N15 84°; O13 on C14 equatorial; N15 on C14 axial; O21 on C20 equatorial; C23 on C24 equatorial", "relative_energy_kcal_per_mol": 3.87}
{"conformer": "5", "shape": "O1-C2-O3-C4 -6°; C2-O3-C4-N5 -99°; N8-C9-C10-F11 14°; O1-C2-O13-C14 13°; C2-O13-C14-N15 88°; O13 on C14 equatorial; N15 on C14 axial; O21 on C20 equatorial; C23 on C24 equatorial", "relative_energy_kcal_per_mol": 5.42}

O=C(Oc1nccnc1C(F)F)O[C@]1(NO)CCC[C@@H]2OCC[C@@H]21

{"conformer": "1", "shape": "O1-C2-O3-C4 171°; C2-O3-C4-N5 -74°; N8-C9-C10-F11 -119°; O1-C2-O13-C14 -4°; C2-O13-C14-N15 -54°; O13 on C14 equatorial; N15 on C14 axial; O21 on C20 equatorial; C23 on C24 axial; hydrogen bond N15-H···O1 2.19 Å", "relative_energy_kcal_per_mol": 0.00}
{"conformer": "2", "shape": "O1-C2-O3-C4 143°; C2-O3-C4-N5 -39°; N8-C9-C10-F11 -119°; O1-C2-O13-C14 -18°; C2-O13-C14-N15 -54°; hydrogen bond O16-H···N5 2.08 Å", "relative_energy_kcal_per_mol": 2.33}
{"conformer": "3", "shape": "O1-C2-O3-C4 -2°; C2-O3-C4-N5 -91°; N8-C9-C10-F11 27°; O1-C2-O13-C14 -6°; C2-O13-C14-N15 -49°; hydrogen bond N15-H···O1 2.13 Å", "relative_energy_kcal_per_mol": 2.50}
{"conformer": "4", "shape": "O1-C2-O3-C4 2°; C2-O3-C4-N5 96°; N8-C9-C10-F11 94°; O1-C2-O13-C14 24°; C2-O13-C14-N15 86°; O13 on C14 equatorial; N15 on C14 axial; O21 on C20 equatorial; C23 on C24 axial", "relative_energy_kcal_per_mol": 4.10}
{"conformer": "5", "shape": "O1-C2-O3-C4 163°; C2-O3-C4-N5 -69°; N8-C9-C10-F11 -118°; O1-C2-O13-C14 -13°; C2-O13-C14-N15 165°; O13 on C14 equatorial; N15 on C14 axial; O21 on C20 equatorial; C23 on C24 axial", "relative_energy_kcal_per_mol": 4.70}

O=C(Oc1nccnn1)c1nn[nH]n1

{"conformer": "1", "shape": "O1-C2-O3-C4 1°; C2-O3-C4-N5 -92°; O1-C2-C10-N11 178°", "relative_energy_kcal_per_mol": 0.00}
{"conformer": "2", "shape": "O1-C2-O3-C4 -138°; C2-O3-C4-N5 -156°; O1-C2-C10-N11 -161°", "relative_energy_kcal_per_mol": 0.86}
{"conformer": "3", "shape": "O1-C2-O3-C4 133°; C2-O3-C4-N5 160°; O1-C2-C10-N11 -16°", "relative_energy_kcal_per_mol": 2.07}
{"conformer": "4", "shape": "O1-C2-O3-C4 -139°; C2-O3-C4-N5 29°; O1-C2-C10-N11 -163°", "relative_energy_kcal_per_mol": 2.12}
{"conformer": "5", "shape": "O1-C2-O3-C4 -134°; C2-O3-C4-N5 26°; O1-C2-C10-N11 17°", "relative_energy_kcal_per_mol": 2.97}

O=C(Oc1ncco1)c1cc(CO)cc2c1CC2

{"conformer": "1", "shape": "O1-C2-O3-C4 2°; C2-O3-C4-N5 100°; O1-C2-C9-C10 1°; C10-C11-C12-O13 -126°; C11-C12-O13-H24 58°", "relative_energy_kcal_per_mol": 0.00}
{"conformer": "2", "shape": "O1-C2-O3-C4 1°; C2-O3-C4-N5 100°; O1-C2-C9-C10 0°; C10-C11-C12-O13 -34°; C11-C12-O13-H24 -59°", "relative_energy_kcal_per_mol": 0.60}
{"conformer": "3", "shape": "O1-C2-O3-C4 -1°; C2-O3-C4-N5 -103°; O1-C2-C9-C10 -1°; C10-C11-C12-O13 -156°; C11-C12-O13-H24 -175°", "relative_energy_kcal_per_mol": 0.81}
{"conformer": "4", "shape": "O1-C2-O3-C4 2°; C2-O3-C4-N5 99°; O1-C2-C9-C10 -179°; C10-C11-C12-O13 -53°; C11-C12-O13-H24 -56°", "relative_energy_kcal_per_mol": 1.01}